**Vibrations, calculated (gas phase, harmonic)**

CO/C(C[Si](C)(C)C)=N/CNC(C)=O, C9H20N2O2Si:

Vibrational wavenumbers, cm⁻¹: 14, 21, 47, 54, 69, 84, 87, 150, 152, 154, 168, 174, 178, 204, 207, 217, 228, 230, 276, 299, 383, 400, 468, 476, 538, 564, 612, 640, 655, 678, 682, 686, 706, 714, 729, 795, 819, 849, 870, 879, 881, 890, 1004, 1034, 1059, 1094, 1118, 1139, 1162, 1184, 1203, 1234, 1275, 1288, 1290, 1297, 1308, 1332, 1400, 1412, 1457, 1458, 1459, 1462, 1470, 1472, 1476, 1479, 1481, 1490, 1496, 1509, 1519, 1555, 1700, 1744, 3024, 3027, 3028, 3053, 3054, 3057, 3069, 3106, 3110, 3110, 3111, 3112, 3114, 3116, 3128, 3132, 3136, 3156, 3163, 3647
Zero-point energy: 180.8 kcal/mol
Entropy at 298.15 K (vibrations below 60 cm^-1 counted as 60): 593.7 J/(mol K)
Rotational constants (GHz): 0.772, 0.378, 0.300

CO/C(C[Si](C)(C)C)=N\CNC(C)=O, C9H20N2O2Si:

Vibrational wavenumbers, cm⁻¹: 16, 22, 35, 56, 64, 88, 94, 115, 142, 152, 161, 162, 169, 188, 208, 214, 220, 224, 226, 276, 306, 367, 409, 454, 476, 569, 613, 636, 649, 680, 682, 686, 704, 714, 723, 789, 814, 835, 871, 877, 878, 983, 1002, 1058, 1062, 1066, 1120, 1140, 1170, 1179, 1183, 1213, 1257, 1265, 1290, 1290, 1298, 1311, 1392, 1413, 1455, 1458, 1460, 1462, 1469, 1472, 1477, 1481, 1486, 1491, 1512, 1515, 1516, 1546, 1724, 1737, 3026, 3027, 3028, 3029, 3045, 3056, 3063, 3070, 3107, 3110, 3111, 3111, 3113, 3121, 3124, 3127, 3142, 3146, 3162, 3662
Zero-point energy: 180.0 kcal/mol
Entropy at 298.15 K (vibrations below 60 cm^-1 counted as 60): 605.8 J/(mol K)
Rotational constants (GHz): 1.003, 0.265, 0.232

CO/C(C[Si](C)(C)C)=N\Cc1cccs1, C11H19NOSSi:

Vibrational wavenumbers, cm⁻¹: 30, 41, 44, 48, 64, 104, 117, 148, 159, 167, 171, 183, 186, 212, 216, 224, 231, 280, 313, 353, 382, 462, 512, 563, 576, 616, 659, 663, 680, 688, 697, 703, 708, 718, 726, 764, 782, 808, 819, 843, 870, 871, 875, 878, 912, 986, 1033, 1060, 1095, 1120, 1133, 1165, 1178, 1188, 1210, 1240, 1287, 1290, 1293, 1296, 1302, 1355, 1394, 1454, 1457, 1460, 1461, 1468, 1471, 1476, 1480, 1485, 1505, 1512, 1516, 1578, 1709, 3021, 3025, 3027, 3039, 3045, 3075, 3096, 3103, 3106, 3107, 3109, 3110, 3116, 3122, 3133, 3153, 3208, 3222, 3252
Zero-point energy: 175.5 kcal/mol
Entropy at 298.15 K (vibrations below 60 cm^-1 counted as 60): 585.0 J/(mol K)
Rotational constants (GHz): 0.678, 0.356, 0.305

CO/C(Cc1ccc(C#N)cc1)=N/CCN, C12H15N3O:

Vibrational wavenumbers, cm⁻¹: 13, 35, 43, 61, 91, 103, 141, 167, 182, 208, 237, 256, 266, 292, 349, 380, 407, 411, 458, 474, 520, 548, 555, 596, 655, 675, 716, 762, 825, 841, 858, 865, 882, 895, 913, 946, 980, 994, 1042, 1058, 1081, 1121, 1129, 1134, 1184, 1185, 1200, 1202, 1219, 1226, 1231, 1264, 1294, 1324, 1341, 1349, 1365, 1387, 1426, 1445, 1476, 1484, 1489, 1507, 1509, 1519, 1547, 1612, 1653, 1660, 1732, 2280, 3006, 3034, 3056, 3068, 3084, 3088, 3125, 3134, 3168, 3182, 3186, 3208, 3209, 3501, 3586
Zero-point energy: 161.4 kcal/mol
Entropy at 298.15 K (vibrations below 60 cm^-1 counted as 60): 533.3 J/(mol K)
Rotational constants (GHz): 0.936, 0.266, 0.230

CO/C(Cc1ccc(C#N)cc1)=N\CCO, C12H14N2O2:

Vibrational wavenumbers, cm⁻¹: 16, 27, 49, 56, 92, 98, 121, 135, 172, 204, 229, 241, 294, 307, 351, 408, 419, 440, 460, 480, 515, 548, 554, 603, 657, 694, 715, 771, 810, 831, 857, 863, 886, 912, 966, 982, 998, 1041, 1071, 1102, 1112, 1126, 1131, 1177, 1180, 1199, 1217, 1220, 1228, 1235, 1262, 1299, 1307, 1333, 1370, 1381, 1388, 1442, 1446, 1472, 1476, 1488, 1514, 1515, 1516, 1547, 1612, 1660, 1734, 2281, 3008, 3024, 3044, 3068, 3074, 3105, 3119, 3124, 3164, 3180, 3189, 3209, 3211, 3790
Zero-point energy: 153.2 kcal/mol
Entropy at 298.15 K (vibrations below 60 cm^-1 counted as 60): 535.7 J/(mol K)
Rotational constants (GHz): 1.051, 0.227, 0.206

CO/C(Cc1ccc(C#N)cc1)=N/CN(C)C, C13H17N3O:

Vibrational wavenumbers, cm⁻¹: 20, 43, 47, 59, 77, 96, 110, 145, 170, 200, 225, 237, 252, 273, 283, 339, 353, 379, 393, 409, 423, 444, 471, 541, 549, 561, 620, 656, 703, 721, 774, 817, 848, 860, 872, 881, 936, 978, 1003, 1043, 1044, 1061, 1068, 1082, 1118, 1127, 1133, 1184, 1193, 1196, 1200, 1218, 1225, 1230, 1233, 1304, 1312, 1319, 1336, 1339, 1355, 1407, 1441, 1446, 1468, 1474, 1479, 1489, 1490, 1500, 1506, 1508, 1520, 1536, 1547, 1613, 1659, 1721, 2279, 2948, 2954, 2959, 3023, 3058, 3067, 3073, 3085, 3121, 3138, 3141, 3146, 3170, 3183, 3190, 3205, 3209
Zero-point energy: 178.5 kcal/mol
Entropy at 298.15 K (vibrations below 60 cm^-1 counted as 60): 557.8 J/(mol K)
Rotational constants (GHz): 0.699, 0.273, 0.223